## Enthalpies of isomers, calculated (isolated molecules, 298.15 K)

### C11H19F3O (±0.2 kcal/mol)

isomer: ΔH relative to the lowest isomer listed (kcal/mol)
CC(C)(C)[C@@H]1CC[C@H](OC(F)(F)F)CC1: 0.3
CC(C)(C)[C@@H]1CC[C@@H](OC(F)(F)F)CC1: 0.0

### C12H18OSi (±0.2 kcal/mol)

C[Si](C)(C)C/C(O)=C\c1ccccc1: 1.7
C[Si](C)(C)C/C(O)=C/c1ccccc1: 0.0

### C13H16O (±0.6 kcal/mol)

O=C[C@H]1CCCC[C@@H]1c1ccccc1: 1.5
Cc1ccc(/C=C/C=C/CCO)cc1: 22.3
OCC/C=C(/c1ccccc1)C1CC1: 37.1
CCc1cc2ccc(C(C)C)cc2o1: 0.0

### C11H21BO4S (±0.3 kcal/mol)

CO[C@]1(B(O)O)C[C@@H](CO)S[C@H]2CCCC[C@H]21: 0.3
CO[C@]1(B(O)O)C[C@H](CO)S[C@H]2CCCC[C@H]21: 2.3
CO[C@]1(B(O)O)C[C@H](CO)S[C@H]2CCCC[C@@H]21: 0.0
CO[C@]1(B(O)O)C[C@H](CO)S[C@@H]2CCCC[C@@H]21: 8.3

### C11H13Cl2N (±0.2 kcal/mol)

CN(/C=C\c1ccc(Cl)cc1)CCCl: 4.3
CN(/C=C/c1ccc(Cl)cc1)CCCl: 0.0

### C10H10ClNO (±0.2 kcal/mol)

Nc1ccc(CC(=O)/C=C/Cl)cc1: 0.0
Nc1ccc(CC(=O)/C=C\Cl)cc1: 3.3